Calculated positions (nm) and forces (kJ/mol/nm, ±9), one bond to hydrogen stretched or pressed. Atoms in the order of the SMILES, hydrogens last

molecule                        bond    relaxed length (nm)  length (nm)  force on H, away from its neighbour (kJ/mol/nm)  energy above the relaxed shape (kJ/mol)
CSNC(=O)NS(C)(=O)=O             C1–H11  0.1087               0.1196       -2567                                            15.4
CC(C)(C)c1ccc(CCO)[nH]1         C3–H18  0.1090               0.1200       -2562                                            15.6
CO[C@@H]1COC(=O)[C@@H]1c1cccs1  C8–H20  0.1097               0.1425       -4099                                            92.0
C=C(C)/C=C\CCc1ccccc1           C1–H14  0.1081               0.0952       6389                                             36.4

CSNC(=O)NS(C)(=O)=O

C1: at (-0.0202, 0.2686, 0.1643); force (344, -2179, 778)
S2: at (-0.0838, 0.2605, -0.0040); force (44, -44, 52)
N3: at (0.0389, 0.1783, -0.0841); force (-26, 22, -5)
C4: at (0.0597, 0.0418, -0.0831); force (-1, -28, 3)
O5: at (0.1598, -0.0085, -0.1287); force (-3, 14, 6)
N6: at (-0.0451, -0.0315, -0.0299); force (2, 23, -10)
S7: at (-0.0265, -0.1852, 0.0302); force (-30, -27, 22)
C8: at (0.0017, -0.2807, -0.1141); force (14, -17, 0)
O9: at (-0.1551, -0.2150, 0.0843); force (14, 9, -14)
O10: at (0.0898, -0.1908, 0.1117); force (8, 2, 4)
H11: at (-0.0010, 0.1588, 0.2077); force (-393, 2372, -899)
H12: at (-0.0978, 0.3177, 0.2230); force (4, -75, 42)
H13: at (0.0709, 0.3278, 0.1681); force (21, -94, 25)
H14: at (0.1160, 0.2301, -0.1231); force (7, 1, -4)
H15: at (-0.1281, 0.0166, 0.0021); force (-1, 2, 3)
H16: at (0.0901, -0.2407, -0.1631); force (-3, -3, 0)
H17: at (0.0186, -0.3827, -0.0801); force (-6, 22, -8)
H18: at (-0.0861, -0.2748, -0.1775); force (4, -1, 2)

CC(C)(C)c1ccc(CCO)[nH]1

C1: at (0.0589, -0.0909, 0.2201); force (-25, -10, -34)
C2: at (0.0480, 0.0549, 0.1745); force (134, -52, -23)
C3: at (0.1646, 0.1342, 0.2330); force (1963, -891, -723)
C4: at (-0.0835, 0.1143, 0.2258); force (13, 36, 36)
C5: at (0.0526, 0.0623, 0.0245); force (7, 6, -43)
C6: at (0.1394, 0.1255, -0.0617); force (6, 5, 14)
C7: at (0.0969, 0.0974, -0.1947); force (-27, -8, 11)
C8: at (-0.0149, 0.0179, -0.1863); force (25, 15, -11)
C9: at (-0.1020, -0.0404, -0.2923); force (-6, -1, -7)
C10: at (-0.1222, -0.1900, -0.2789); force (-17, -4, -5)
O11: at (-0.1985, -0.2134, -0.1603); force (-5, -27, 14)
N12: at (-0.0410, -0.0017, -0.0531); force (-14, -5, 12)
H13: at (-0.0235, -0.1510, 0.1813); force (6, 4, 7)
H14: at (0.1522, -0.1352, 0.1854); force (-5, 9, 1)
H15: at (0.0560, -0.0968, 0.3290); force (4, -1, 22)
H16: at (0.1617, 0.1292, 0.3418); force (77, -38, 4)
H17: at (0.1594, 0.2389, 0.2034); force (85, -12, -41)
H18: at (0.2697, 0.0895, 0.1962); force (-2238, 966, 790)
H19: at (-0.1695, 0.0595, 0.1873); force (-2, -10, -11)
H20: at (-0.0933, 0.2183, 0.1949); force (0, -2, 2)
H21: at (-0.0870, 0.1098, 0.3348); force (-4, 2, -6)
H22: at (0.2240, 0.1854, -0.0328); force (-6, -6, -1)
H23: at (0.1422, 0.1321, -0.2860); force (1, -1, -4)
H24: at (-0.2006, 0.0070, -0.2923); force (12, -7, -3)
H25: at (-0.0563, -0.0199, -0.3892); force (-6, 3, 11)
H26: at (-0.0255, -0.2404, -0.2724); force (9, -6, 3)
H27: at (-0.1762, -0.2283, -0.3659); force (5, 4, -3)
H28: at (-0.2089, -0.3080, -0.1490); force (4, 32, -7)
H29: at (-0.1131, -0.0638, -0.0209); force (3, -2, -4)

CO[C@@H]1COC(=O)[C@@H]1c1cccs1

C1: at (0.0540, 0.0822, 0.2034); force (4, 13, 42)
O2: at (-0.0021, 0.1481, 0.0910); force (-64, -53, -34)
C3: at (0.0744, 0.1356, -0.0261); force (333, -14, -204)
C4: at (0.0425, 0.2539, -0.1161); force (37, 37, -35)
O5: at (-0.0734, 0.2163, -0.1916); force (-17, -35, 47)
C6: at (-0.0892, 0.0818, -0.1907); force (261, -22, -211)
O7: at (-0.1809, 0.0274, -0.2442); force (-30, -24, 39)
C8: at (0.0277, 0.0190, -0.1151); force (2246, -566, -2171)
C9: at (-0.0054, -0.1090, -0.0470); force (291, -12, -217)
C10: at (-0.1235, -0.1467, 0.0106); force (-37, 6, -26)
C11: at (-0.1147, -0.2724, 0.0765); force (34, 1, 16)
C12: at (0.0098, -0.3279, 0.0676); force (-6, 38, -22)
S13: at (0.1164, -0.2280, -0.0217); force (-28, 13, 6)
H14: at (0.0600, -0.0256, 0.1889); force (-1, -12, 0)
H15: at (-0.0114, 0.1036, 0.2875); force (14, -6, -29)
H16: at (0.1539, 0.1214, 0.2246); force (-19, -6, -12)
H17: at (0.1810, 0.1297, -0.0023); force (-38, 13, 2)
H18: at (0.0178, 0.3425, -0.0585); force (-5, -18, -2)
H19: at (0.1242, 0.2751, -0.1853); force (-21, -18, 24)
H20: at (0.1287, -0.0027, -0.2133); force (-2927, 668, 2791)
H21: at (-0.2129, -0.0867, 0.0053); force (-15, 6, -8)
H22: at (-0.1971, -0.3199, 0.1273); force (-14, 6, 0)
H23: at (0.0437, -0.4223, 0.1064); force (1, -13, 8)

C=C(C)/C=C\CCc1ccccc1

C1: at (-0.2752, -0.0145, 0.1218); force (1908, 5520, -1937)
C2: at (-0.2184, -0.0004, 0.0017); force (55, 172, -40)
C3: at (-0.1996, -0.1159, -0.0924); force (-1, 26, 11)
C4: at (-0.1722, 0.1302, -0.0493); force (-7, -34, -33)
C5: at (-0.0810, 0.2101, 0.0072); force (11, 16, 17)
C6: at (-0.0025, 0.1828, 0.1317); force (-13, -17, 3)
C7: at (0.1449, 0.1533, 0.0990); force (5, 14, 13)
C8: at (0.1611, 0.0243, 0.0233); force (3, -3, -2)
C9: at (0.1859, 0.0231, -0.1138); force (-3, 7, 19)
C10: at (0.1975, -0.0970, -0.1833); force (8, -14, -37)
C11: at (0.1842, -0.2180, -0.1162); force (-12, 23, 55)
C12: at (0.1588, -0.2181, 0.0207); force (11, 26, -51)
C13: at (0.1474, -0.0979, 0.0894); force (-6, -17, 18)
H14: at (-0.3049, -0.0997, 0.1523); force (-1992, -5716, 2044)
H15: at (-0.2903, 0.0706, 0.1869); force (42, 56, -63)
H16: at (-0.2385, -0.2081, -0.0497); force (-10, -28, -8)
H17: at (-0.2508, -0.0968, -0.1870); force (5, -8, 10)
H18: at (-0.0937, -0.1293, -0.1152); force (-11, -7, 9)
H19: at (-0.2128, 0.1599, -0.1456); force (1, 3, 0)
H20: at (-0.0548, 0.3014, -0.0455); force (-2, 1, -3)
H21: at (-0.0447, 0.0982, 0.1856); force (4, 12, -7)
H22: at (-0.0072, 0.2696, 0.1978); force (4, 1, -5)
H23: at (0.1864, 0.2356, 0.0405); force (6, 0, -4)
H24: at (0.2014, 0.1482, 0.1922); force (-9, -2, -7)
H25: at (0.1962, 0.1170, -0.1666); force (-1, 4, -5)
H26: at (0.2171, -0.0958, -0.2896); force (-4, -3, 19)
H27: at (0.1934, -0.3113, -0.1698); force (3, -19, -18)
H28: at (0.1483, -0.3117, 0.0737); force (-2, -17, 12)
H29: at (0.1275, -0.0987, 0.1959); force (6, 0, -12)